## Bond dissociation enthalpy by substituent (computed, gas phase, 298.15 K, machine-learned potential, ±0.02 eV)

| substituent | molecule | product | bond dissociation enthalpy (eV) |
| --- | --- | --- | --- |
| acetyl | COC(=O)COC(=O)C(N)C(C)=O | COC(=O)COC(=O)[C](N)C(C)=O + [H] | 3.121 |
| hydroxy | COC(=O)COC(=O)C(N)O | COC(=O)COC(=O)[C](N)O + [H] | 3.392 |
| benzyl | COC(=O)COC(=O)C(N)Cc1ccccc1 | COC(=O)COC(=O)[C](N)Cc1ccccc1 + [H] | 3.408 |
| tert-butyl | COC(=O)COC(=O)C(N)C(C)(C)C | COC(=O)COC(=O)[C](N)C(C)(C)C + [H] | 3.516 |
| fluoro | COC(=O)COC(=O)C(N)F | COC(=O)COC(=O)[C](N)F + [H] | 3.816 |